Proton affinities, calculated (gas phase, 298.15 K, ±0.5 kcal/mol):

C=CC=C(CC)C(=O)CC:

ion formed	atom	proton affinity (kcal/mol)
C=CC=C(CC)C(=[OH+])CC	O	210.8

C=CC=C(CC)C(=O)S(C)=O:

ion formed	atom	proton affinity (kcal/mol)
C=CC=C(CC)C(=O)S(C)=[OH+]	O	219.4

C=CC=C(CC)C(=O)c1ccco1:

ion formed	atom	proton affinity (kcal/mol)
C=CC=C(CC)C(=[OH+])c1ccco1	O	217.7

C=CC=C(CC=C)C(=O)SC:

ion formed	atom	proton affinity (kcal/mol)
C=CC=C(CC=C)C(=[OH+])SC	O	211.8
C=CC=C(CC=C)C(=O)[SH+]C	S	194.7

C=CC=C(CC=C)C(=O)c1ccco1:

ion formed	atom	proton affinity (kcal/mol)
C=CC=C(CC=C)C(=[OH+])c1ccco1	O	217.1

C=CC=C(CCO)C(=O)S(C)(=O)=O:

ion formed	atom	proton affinity (kcal/mol)
C=CC=C(CCO)C(=O)S(C)(=O)=[OH+]	O	208.8
C=CC=C(CCO)C(=[OH+])S(C)(=O)=O	O	206.4

C=CC=C(CCl)C(=O)C(C)=O:

ion formed	atom	proton affinity (kcal/mol)
C=CC=C(CCl)C(=[OH+])C(C)=O	O	200.3
C=CC=C(CCl)C(=O)C(C)=[OH+]	O	193.1

C=CC=C(CF)C(=O)Cl:

ion formed	atom	proton affinity (kcal/mol)
C=CC=C(CF)C(=[OH+])Cl	O	190.5